Electron affinities of radicals (computed, gas phase, 298.15 K, ±0.4 kcal/mol)

| radical | anion | electron affinity (kcal/mol) |
| --- | --- | --- |
| [CH2]C(=O)C(O)S | [CH2-]C(=O)C(O)S | 57.9 |
| CC(=O)[C](O)S | CC(=O)[C-](O)S | 38.5 |
| CC(=O)C(O)[S] | CC(=O)C(O)[S-] | 65.2 |